## Computed enthalpies of isomers of C13H10FNO2 (isolated molecules, 298.15 K, ±0.3 kcal/mol)

isomer,relative enthalpy (kcal/mol)
O=C1N[C@H](c2ccc(F)cc2)[C@@H]1c1ccco1,0.0
O=C1N[C@H](c2ccc(F)cc2)[C@H]1c1ccco1,0.2